Conformers, computed (isolated molecules, atoms numbered as in the SMILES, hydrogens last, ±0.4 kJ/mol)

C1CC([C@@H]2C[C@@H]3CCC[C@H]2C3)C1

conformer  shape                                               energy above the lowest (kJ/mol)
1          C2-C3-C4-C5 -173°; C5 on C6 axial; C4 on C10 axial  0.0
2          C2-C3-C4-C5 41°; C5 on C6 axial; C4 on C10 axial    9.2
3          C2-C3-C4-C5 -176°                                   24.7

C1CC([C@@H]2C[C@H]3CCC[C@@H]2C3)C1

conformer  shape                                               energy above the lowest (kJ/mol)
1          C2-C3-C4-C5 -173°; C5 on C6 axial; C4 on C10 axial  0.0
2          C2-C3-C4-C5 -168°; C5 on C6 axial; C4 on C10 axial  2.3
3          C2-C3-C4-C5 -56°; C5 on C6 axial; C4 on C10 axial   5.3
4          C2-C3-C4-C5 69°; C5 on C6 axial; C4 on C10 axial    13.6
5          C2-C3-C4-C5 -57°; C5 on C6 axial; C4 on C10 axial   14.3

C1C[C@@H]2C[C@H](C1)[C@H](C1CC1)C2

conformer  shape                                               energy above the lowest (kJ/mol)
1          C5-C7-C8-C9 79°; C11 on C3 axial; C7 on C5 axial    0.0
2          C5-C7-C8-C9 -176°; C11 on C3 axial; C7 on C5 axial  8.7
3          C5-C7-C8-C9 -46°; C11 on C3 axial; C7 on C5 axial   16.8
4          C5-C7-C8-C9 146°                                    25.5
5          C5-C7-C8-C9 -163°                                   28.2

C1C[C@@H]2C[C@H](C1)[C@@H]([C@H]1CO1)C2

conformer  shape                                               energy above the lowest (kJ/mol)
1          C5-C7-C8-C9 -148°; C11 on C3 axial; C7 on C5 axial  0.0
2          C5-C7-C8-C9 86°; C11 on C3 axial; C7 on C5 axial    3.4
3          C5-C7-C8-C9 -39°; C11 on C3 axial; C7 on C5 axial   3.6
4          C5-C7-C8-C9 -149°                                   24.3
5          C5-C7-C8-C9 -35°                                    27.2

C=CC[C@@H]1C[C@H]2CCC[C@@H]1C2

conformer  shape                                                                  energy above the lowest (kJ/mol)
1          C1-C2-C3-C4 -121°; C2-C3-C4-C5 -175°; C5 on C6 axial; C4 on C10 axial  0.0
2          C1-C2-C3-C4 -6°; C2-C3-C4-C5 -66°; C5 on C6 axial; C4 on C10 axial     3.1
3          C1-C2-C3-C4 -115°; C2-C3-C4-C5 64°; C5 on C6 axial; C4 on C10 axial    4.6
4          C1-C2-C3-C4 -120°; C2-C3-C4-C5 -174°                                   24.3
5          C1-C2-C3-C4 117°; C2-C3-C4-C5 -63°                                     24.8

CC#C[C@@H]1C[C@@H]2CCC[C@H]1C2

conformer  shape                            energy above the lowest (kJ/mol)
1          C5 on C6 axial; C4 on C10 axial  0.0
2          differs in other angles          23.9